Molecules relaxed and distorted: calculated positions (Å); atoms in the order of the SMILES, hydrogens last

CC(=O)N[C@H](N)COc1ccccc1

10.829 eV higher:
atom,x (Å),y (Å),z (Å)
C1,-1.835,-3.057,-1.996
C2,-1.587,-3.039,-0.600
O3,-1.242,-4.161,0.168
N4,-1.203,-1.722,-0.330
C5,-0.675,-1.461,1.001
N6,-1.679,-1.708,2.266
C7,-0.220,-0.123,1.184
O8,0.512,0.247,-0.002
C9,1.193,1.368,-0.050
C10,2.066,1.727,-1.239
C11,2.503,3.073,-1.129
C12,2.182,4.015,-0.583
C13,1.497,3.810,0.470
C14,0.896,2.567,0.907
H15,-1.653,-2.281,-2.549
H16,-2.791,-3.752,-2.086
H17,-1.103,-4.170,-2.511
H18,-0.887,-1.132,-0.969
H19,0.154,-2.195,1.241
H20,-1.969,-2.711,2.144
H21,-2.534,-1.211,2.042
H22,0.071,-0.038,2.269
H23,-1.032,0.616,1.004
H24,2.238,0.833,-1.758
H25,3.099,3.120,-2.073
H26,2.591,4.917,-0.380
H27,1.325,4.533,1.411
H28,0.225,2.193,1.833

Relaxed:
atom,x (Å),y (Å),z (Å)
C1,-1.797,-3.256,-2.091
C2,-1.477,-3.060,-0.630
O3,-1.522,-3.981,0.170
N4,-1.163,-1.792,-0.251
C5,-0.677,-1.538,1.102
N6,-1.646,-1.780,2.141
C7,-0.249,-0.088,1.195
O8,0.619,0.186,0.110
C9,1.121,1.453,0.018
C10,1.970,1.688,-1.064
C11,2.529,2.943,-1.242
C12,2.248,3.975,-0.347
C13,1.405,3.731,0.726
C14,0.835,2.472,0.919
H15,-1.722,-2.337,-2.668
H16,-2.806,-3.651,-2.174
H17,-1.115,-3.998,-2.498
H18,-0.893,-1.134,-0.964
H19,0.177,-2.189,1.294
H20,-1.872,-2.765,2.144
H21,-2.504,-1.281,1.932
H22,0.250,0.069,2.151
H23,-1.132,0.558,1.143
H24,2.181,0.876,-1.746
H25,3.187,3.117,-2.081
H26,2.686,4.952,-0.486
H27,1.183,4.521,1.430
H28,0.185,2.308,1.763

C=CCCN(C)/C=C/C(=O)O

0.403 eV higher:
atom,x (Å),y (Å),z (Å)
C1,1.963,1.933,0.352
C2,2.205,0.714,-0.051
C3,2.157,-0.516,0.845
C4,1.103,-1.555,0.406
N5,-0.235,-1.036,0.400
C6,-0.831,-0.672,1.725
C7,-0.784,-0.565,-0.691
C8,-1.979,0.181,-0.773
C9,-2.420,0.586,-2.087
O10,-1.932,0.317,-3.168
O11,-3.556,1.319,-1.985
H12,1.674,2.136,1.422
H13,1.917,2.749,-0.295
H14,2.454,0.458,-1.107
H15,3.162,-1.027,0.852
H16,1.983,-0.247,1.876
H17,1.314,-1.879,-0.628
H18,1.156,-2.397,1.065
H19,-1.858,-0.904,1.727
H20,-0.662,0.392,1.949
H21,-0.282,-1.218,2.491
H22,-0.303,-0.793,-1.631
H23,-2.504,0.549,0.108
H24,-3.782,1.539,-2.940

Relaxed:
atom,x (Å),y (Å),z (Å)
C1,1.911,1.912,0.367
C2,2.188,0.676,-0.042
C3,2.169,-0.528,0.845
C4,1.115,-1.549,0.409
N5,-0.238,-1.028,0.444
C6,-0.790,-0.672,1.729
C7,-0.809,-0.541,-0.677
C8,-1.940,0.200,-0.757
C9,-2.411,0.577,-2.076
O10,-1.910,0.286,-3.142
O11,-3.534,1.339,-2.012
H12,1.669,2.118,1.402
H13,1.922,2.749,-0.316
H14,2.422,0.505,-1.088
H15,3.142,-1.028,0.828
H16,1.983,-0.225,1.877
H17,1.316,-1.878,-0.611
H18,1.167,-2.428,1.054
H19,-1.855,-0.899,1.750
H20,-0.660,0.392,1.945
H21,-0.294,-1.253,2.503
H22,-0.311,-0.799,-1.604
H23,-2.496,0.540,0.102
H24,-3.758,1.535,-2.930

C=C[C@H](OC(=O)CN)c1ccc(OC)cc1

6.910 eV higher:
atom,x (Å),y (Å),z (Å)
C1,0.973,2.770,2.660
C2,0.408,1.593,2.135
C3,-0.159,1.341,1.103
O4,-1.488,1.046,1.307
C5,-2.346,1.118,0.237
O6,-1.970,1.525,-0.866
C7,-3.768,0.778,0.684
N8,-4.850,0.883,-0.369
C9,0.492,0.199,0.292
C10,0.434,-1.150,0.869
C11,1.125,-2.198,0.277
C12,1.758,-1.977,-0.957
O13,2.486,-3.035,-1.637
C14,3.205,-2.747,-2.723
C15,1.888,-0.682,-1.396
C16,1.147,0.518,-0.860
H17,1.014,3.463,2.028
H18,1.473,2.909,3.638
H19,0.429,0.709,3.116
H20,-0.166,2.249,0.413
H21,-3.675,-0.264,0.901
H22,-4.111,1.256,1.517
H23,-4.901,1.833,-0.598
H24,-4.402,0.438,-1.298
H25,-0.163,-1.318,1.795
H26,0.975,-3.167,0.522
H27,4.027,-2.284,-2.438
H28,3.637,-3.711,-3.035
H29,2.443,-2.436,-3.478
H30,2.473,-0.374,-2.458
H31,1.302,1.323,-1.297

Relaxed:
atom,x (Å),y (Å),z (Å)
C1,1.036,2.735,2.684
C2,0.459,1.575,2.380
C3,-0.151,1.298,1.044
O4,-1.542,0.971,1.298
C5,-2.372,1.121,0.252
O6,-2.042,1.561,-0.820
C7,-3.770,0.659,0.610
N8,-4.761,0.846,-0.424
C9,0.519,0.158,0.326
C10,0.439,-1.146,0.823
C11,1.073,-2.190,0.175
C12,1.814,-1.947,-0.984
O13,2.404,-3.035,-1.545
C14,3.173,-2.815,-2.711
C15,1.901,-0.655,-1.491
C16,1.247,0.385,-0.831
H17,1.069,3.548,1.970
H18,1.497,2.900,3.647
H19,0.433,0.764,3.100
H20,-0.114,2.191,0.422
H21,-3.703,-0.398,0.873
H22,-4.074,1.179,1.519
H23,-4.846,1.830,-0.640
H24,-4.442,0.410,-1.280
H25,-0.137,-1.347,1.718
H26,1.013,-3.203,0.548
H27,3.997,-2.130,-2.515
H28,3.567,-3.786,-2.996
H29,2.557,-2.421,-3.522
H30,2.456,-0.445,-2.393
H31,1.300,1.385,-1.241

FC(F)(F)O/C=C\C=N\OC(F)(F)F

2.414 eV higher:
atom,x (Å),y (Å),z (Å)
F1,-3.395,2.427,0.698
C2,-2.818,2.202,-0.404
F3,-2.512,3.241,-1.102
F4,-3.806,1.481,-1.142
O5,-1.813,1.299,-0.195
C6,-1.155,0.987,-1.316
C7,0.049,0.089,-1.146
C8,0.512,-0.318,0.060
N9,1.472,-1.108,0.112
O10,1.781,-1.409,1.594
C11,2.935,-2.229,1.545
F12,3.135,-2.512,2.796
F13,3.895,-1.656,0.959
F14,2.684,-3.249,0.958
H15,-1.416,1.246,-2.276
H16,0.453,-0.295,-2.016
H17,-0.058,-0.066,1.096

Relaxed:
atom,x (Å),y (Å),z (Å)
F1,-3.386,2.444,0.706
C2,-2.853,2.116,-0.450
F3,-2.499,3.226,-1.095
F4,-3.771,1.504,-1.195
O5,-1.789,1.317,-0.202
C6,-1.097,0.879,-1.310
C7,-0.031,0.093,-1.163
C8,0.460,-0.341,0.127
N9,1.492,-1.096,0.151
O10,1.801,-1.402,1.496
C11,2.896,-2.214,1.525
F12,3.132,-2.466,2.799
F13,3.965,-1.637,0.995
F14,2.693,-3.358,0.890
H15,-1.471,1.208,-2.268
H16,0.492,-0.236,-2.047
H17,-0.037,-0.036,1.041